# Conformers of C#CN1C[C@H]2[C@H](CC[C@H]2OCC)[C@@H]1C(F)F (calculated, isolated molecules, atoms numbered as in the SMILES, hydrogens last, ±0.4 kJ/mol)

conformer	shape	energy above the lowest (kJ/mol)
1	C8-C9-O10-C11 -169°; C9-O10-C11-C12 -179°; C6-C13-C14-F15 -53°	0.00
2	C8-C9-O10-C11 -172°; C9-O10-C11-C12 178°; C6-C13-C14-F15 54°	1.87
3	C8-C9-O10-C11 -144°; C9-O10-C11-C12 -69°; C6-C13-C14-F15 -53°	6.55
4	C8-C9-O10-C11 -171°; C9-O10-C11-C12 177°; C6-C13-C14-F15 50°	7.28
5	C8-C9-O10-C11 -71°; C9-O10-C11-C12 -177°; C6-C13-C14-F15 166°	7.93